# Calculated bond lengths and angles of C=Cc1ncncc1/N=N/[C@@H]1CC[C@H]1NCc1ccc(SC)cc1 (gas phase, atoms numbered as in the SMILES, hydrogens last)

{"bond": "C1=C2", "length_angstrom": 1.336}
{"bond": "C2-C3", "length_angstrom": 1.467}
{"bond": "C3:N4", "length_angstrom": 1.343}
{"bond": "N4:C5", "length_angstrom": 1.325}
{"bond": "C5:N6", "length_angstrom": 1.338}
{"bond": "N6:C7", "length_angstrom": 1.329}
{"bond": "C7:C8", "length_angstrom": 1.394}
{"bond": "C8-N9", "length_angstrom": 1.422}
{"bond": "N9=N10", "length_angstrom": 1.249}
{"bond": "N10-C11", "length_angstrom": 1.444}
{"bond": "C11-C12", "length_angstrom": 1.538}
{"bond": "C12-C13", "length_angstrom": 1.547}
{"bond": "C13-C14", "length_angstrom": 1.551}
{"bond": "C14-N15", "length_angstrom": 1.435}
{"bond": "N15-C16", "length_angstrom": 1.458}
{"bond": "C16-C17", "length_angstrom": 1.509}
{"bond": "C17:C18", "length_angstrom": 1.388}
{"bond": "C18:C19", "length_angstrom": 1.395}
{"bond": "C19:C20", "length_angstrom": 1.392}
{"bond": "C20-S21", "length_angstrom": 1.758}
{"bond": "S21-C22", "length_angstrom": 1.795}
{"bond": "C20:C23", "length_angstrom": 1.402}
{"bond": "C23:C24", "length_angstrom": 1.384}
{"bond": "C8:C3", "length_angstrom": 1.397}
{"bond": "C14-C11", "length_angstrom": 1.544}
{"bond": "C24:C17", "length_angstrom": 1.398}
{"bond": "C1-H25", "length_angstrom": 1.080}
{"bond": "C1-H26", "length_angstrom": 1.080}
{"bond": "C2-H27", "length_angstrom": 1.080}
{"bond": "C5-H28", "length_angstrom": 1.082}
{"bond": "C7-H29", "length_angstrom": 1.082}
{"bond": "C11-H30", "length_angstrom": 1.092}
{"bond": "C12-H31", "length_angstrom": 1.088}
{"bond": "C12-H32", "length_angstrom": 1.086}
{"bond": "C13-H33", "length_angstrom": 1.087}
{"bond": "C13-H34", "length_angstrom": 1.091}
{"bond": "C14-H35", "length_angstrom": 1.092}
{"bond": "N15-H36", "length_angstrom": 1.010}
{"bond": "C16-H37", "length_angstrom": 1.092}
{"bond": "C16-H38", "length_angstrom": 1.098}
{"bond": "C18-H39", "length_angstrom": 1.083}
{"bond": "C19-H40", "length_angstrom": 1.080}
{"bond": "C22-H41", "length_angstrom": 1.088}
{"bond": "C22-H42", "length_angstrom": 1.087}
{"bond": "C22-H43", "length_angstrom": 1.088}
{"bond": "C23-H44", "length_angstrom": 1.083}
{"bond": "C24-H45", "length_angstrom": 1.082}

{"angle": "C1-C2-C3", "value_degrees": 122.5}
{"angle": "C2-C3-N4", "value_degrees": 118.5}
{"angle": "C2-C3-C8", "value_degrees": 121.7}
{"angle": "N4-C3-C8", "value_degrees": 119.8}
{"angle": "C3-N4-C5", "value_degrees": 117.2}
{"angle": "N4-C5-N6", "value_degrees": 127.5}
{"angle": "C5-N6-C7", "value_degrees": 115.4}
{"angle": "N6-C7-C8", "value_degrees": 122.1}
{"angle": "C7-C8-N9", "value_degrees": 122.6}
{"angle": "C7-C8-C3", "value_degrees": 117.9}
{"angle": "N9-C8-C3", "value_degrees": 119.4}
{"angle": "C8-N9-N10", "value_degrees": 113.0}
{"angle": "N9-N10-C11", "value_degrees": 112.7}
{"angle": "N10-C11-C12", "value_degrees": 117.9}